## Electron affinities of radicals, computed (gas phase, 298.15 K, ±2 kJ/mol)

{"radical": "CCC=CC(=O)[CH]CO", "anion": "CCC=CC(=O)[CH-]CO", "electron_affinity_kj_per_mol": 218.4}
{"radical": "CCC=CC(=O)CC[O]", "anion": "CCC=CC(=O)CC[O-]", "electron_affinity_kj_per_mol": 227.7}